Calculated bond strengths of C=CC1CC1 (isolated molecules, 298.15 K, ±0.4 kcal/mol)

bond: radicals formed; bond dissociation enthalpy (kcal/mol)
- C-H: [CH]=CC1CC1 + [H]; 110.3
- C-C: [CH]=C + [CH]1CC1; 109.4
- C-H: C=CC1[CH]C1 + [H]; 107.3
- C-H: C=[C]C1CC1 + [H]; 106.4
- C-H: C=C[C]1CC1 + [H]; 94.7